# Calculated conformers of C[C@H]1Cc2c(O)ccc(CP(C)C)c2C[C@H]1Sc1ncn(C=O)n1 (gas phase, atoms numbered as in the SMILES, hydrogens last, machine-learned potential, ±0.1 kcal/mol)

| conformer | shape | ΔE (kcal/mol) |
| --- | --- | --- |
| 1 | C4-C5-O6-H31 180°; C8-C9-C10-P11 -70°; C9-C10-P11-C12 -175°; C15-C16-S17-C18 -72°; C16-S17-C18-N19 -15° | 0.00 |
| 2 | C4-C5-O6-H31 5°; C8-C9-C10-P11 -85°; C9-C10-P11-C12 -47°; C15-C16-S17-C18 -140°; C16-S17-C18-N19 -179° | 0.83 |
| 3 | C4-C5-O6-H31 179°; C8-C9-C10-P11 104°; C9-C10-P11-C12 -58°; C15-C16-S17-C18 -59°; C16-S17-C18-N19 -37° | 1.04 |
| 4 | C4-C5-O6-H31 5°; C8-C9-C10-P11 -69°; C9-C10-P11-C12 -171°; C15-C16-S17-C18 -77°; C16-S17-C18-N19 -3° | 1.32 |
| 5 | C4-C5-O6-H31 179°; C8-C9-C10-P11 -12°; C9-C10-P11-C12 -177°; C15-C16-S17-C18 -163°; C16-S17-C18-N19 9° | 1.85 |